# Reaction enthalpies from bond strengths, calculated (gas phase, 298.15 K, bond dissociation enthalpies in kJ/mol, ±2 kJ/mol)

NC(=O)c1ncc(Br)cn1 + N (ammonia) → NBr + NC(=O)c1ncccn1
Broken: Br-C in NC(=O)c1ncc(Br)cn1 344, N-H in N (ammonia) 449
Formed: Br-N in NBr 218, C-H in NC(=O)c1ncccn1 480
ΔH = 793 - 698 = 95 kJ/mol